## Tautomers, computed (isolated molecules, 298.15 K, machine-learned potential, ±0.4 kcal/mol)

tautomer A: tautomer B | ΔH (A to B) (kcal/mol) | ΔG (A to B) (kcal/mol)
N=C(O)CCCC(N)=O: NC(=O)CCCC(N)=O | -12.0 | -12.7
NC(=O)CCC=C(N)O: NC(=O)CCCC(N)=O | -20.3 | -20.4
NC(O)=CCC=C(N)O: NC(=O)CCCC(N)=O | -47.6 | -47.6
N=C(O)CCC=C(N)O: NC(=O)CCCC(N)=O | -37.9 | -37.5
N=C(O)CCCC1CC1: NC(=O)CCCC1CC1 | -11.5 | -12.1
NC(O)=CCCC1CC1: NC(=O)CCCC1CC1 | -24.0 | -23.6
N=C(O)CCCCCO: NC(=O)CCCCCO | -12.4 | -11.3
NC(O)=CCCCCO: NC(=O)CCCCCO | -23.2 | -23.4
N=C(O)CCCCCl: NC(=O)CCCCCl | -11.9 | -12.7
NC(O)=CCCCCl: NC(=O)CCCCCl | -21.4 | -22.4
NC(O)=CCCCF: NC(=O)CCCCF | -22.6 | -23.0
N=C(O)CCCCF: NC(=O)CCCCF | -11.9 | -11.5
N=C(O)CCCS: NC(=O)CCCS | -11.2 | -11.3
NC(O)=CCCS: NC(=O)CCCS | -20.8 | -21.4